## Geometry (calculated, gas phase, Å, at the energy minimum)

51
C14H28N6O3
C -0.885 -4.419 -0.021
H 2.941 3.673 1.667
H -2.814 -5.089 -0.647
H -0.979 -4.218 -4.168
C -0.786 1.888 0.437
C 0.074 -2.131 -0.737
O 2.093 -0.212 -0.617
H 0.727 5.674 0.694
H -1.995 -2.605 -0.386
N 0.952 5.627 1.682
C -0.679 -4.552 -3.173
C 1.948 3.487 1.265
H 1.193 -3.637 -3.587
C 0.950 0.123 -0.334
O 0.829 0.323 2.484
H -0.872 6.460 1.995
H -1.130 1.243 1.247
N -1.847 -4.397 -2.318
H 1.943 3.901 0.253
N -0.099 -0.715 -0.427
C -1.002 3.328 0.882
C 0.665 1.569 0.090
O 2.124 1.798 3.396
C 0.519 -3.708 -2.732
N 0.031 6.401 2.451
H -0.953 4.056 2.807
H 1.281 4.256 3.164
H -0.368 -5.603 -3.264
C 0.142 -2.302 -2.256
H -0.981 -0.421 -0.047
H 2.661 1.537 0.754
H -0.817 -2.007 -2.687
H -0.971 -2.555 1.050
H -2.666 -4.697 -2.825
H 1.046 -2.420 -0.326
H 0.402 7.337 2.523
C 1.731 1.988 1.106
H -1.142 -4.828 0.958
H -1.399 1.693 -0.447
H 0.155 -4.697 -0.190
N 1.526 1.325 2.444
H -0.660 4.019 0.098
C -1.018 -2.893 0.013
H 1.088 -4.222 -1.957
N -0.350 3.572 2.160
H 0.926 2.147 -0.804
H -1.497 -6.147 -1.154
C 0.938 4.238 2.132
H -2.073 3.499 0.995
H 0.894 -1.591 -2.599
C -1.797 -5.094 -1.044

Structure: NN[C@@H]1C[C@@H]([N+](=O)[O-])[C@@H](C(=O)NC2CCCNCCC2)CCN1

51
C14H28N6O3
H 0.313 -6.070 0.388
C -2.035 -2.511 1.281
C 1.285 3.944 -0.241
H 2.020 5.514 0.761
H 0.570 4.910 -1.860
H -0.072 -2.401 -1.580
H 1.851 3.063 -2.115
O -1.379 -0.144 -2.157
C -1.060 0.201 -1.029
H 0.012 -2.381 1.994
N 1.639 0.681 0.200
H -2.791 -1.797 1.610
C -0.848 -4.176 2.805
H -2.538 -3.460 1.108
C 1.832 2.773 -1.065
H 0.094 -4.298 3.357
N -1.157 -0.603 0.053
H 0.869 3.576 0.699
H 2.866 2.580 -0.781
C -1.060 4.038 -1.024
H -0.786 -0.266 0.927
O 2.489 -0.150 -0.069
H 1.264 0.839 -1.817
C 0.075 -5.044 0.674
H 0.630 -2.472 0.014
H -2.139 2.365 -1.816
C -1.097 2.643 -1.651
H -0.646 1.847 0.288
N -0.968 -5.112 1.696
H -1.662 -4.402 3.495
C -1.480 -2.024 -0.054
H -1.324 -4.629 -0.900
H -0.629 2.646 -2.637
N 0.236 4.696 -0.927
H -1.711 4.700 -1.596
H 2.427 6.336 -1.209
N 2.388 4.814 0.128
H -2.263 -2.099 -0.810
H 0.358 -4.638 -1.387
H -1.011 -6.048 2.070
H -1.481 3.979 -0.017
C -0.245 -2.773 -0.569
H 1.001 -4.608 1.074
N 2.900 5.454 -1.049
O 1.258 0.946 1.335
C -0.961 -2.717 2.358
H 3.876 5.650 -0.885
C -0.325 -4.299 -0.604
C -0.465 1.578 -0.754
H -1.168 -2.114 3.243
C 1.048 1.464 -0.954

Structure: NN[C@@H]1C[C@@H]([N+](=O)[O-])[C@H](C(=O)NC2CCCNCCC2)CCN1

51
C14H28N6O3
C 1.515 0.383 1.896
H -4.935 0.721 -2.737
C -2.107 -1.279 -0.453
H -2.463 -1.494 1.614
C -4.712 0.850 0.603
C -4.401 1.025 -1.836
C 1.459 -0.402 0.577
O 2.032 -1.308 -1.866
C 4.366 0.530 0.758
H 2.074 2.202 0.936
H 5.456 0.583 0.882
H 4.184 2.020 -0.610
H -0.506 0.051 -0.932
H -3.917 -1.615 0.635
H 1.506 0.309 -0.245
H -4.786 1.946 0.664
C 3.992 -0.942 0.914
H 2.345 -2.299 0.965
C -2.929 0.641 -2.006
O 3.440 -2.810 -1.210
N 2.703 -1.863 -1.005
H 2.195 2.243 2.694
H 0.501 0.715 2.129
C -3.329 0.412 1.091
C -2.995 -1.048 0.774
H 4.721 -1.561 0.396
N -5.044 0.350 -0.722
H -1.943 -1.198 -2.562
H -5.457 0.439 1.285
H -3.309 0.567 2.172
O -0.030 -2.176 1.206
C 2.609 -1.384 0.437
H 5.513 0.752 -1.851
N 3.820 1.339 1.827
H -2.553 1.066 0.693
H 4.039 0.258 -2.395
H -4.480 2.120 -1.764
H -2.634 0.940 -3.013
N 4.644 0.304 -1.586
H -3.587 -1.411 -1.983
H -6.045 0.388 -0.848
H 4.072 -1.170 1.976
H 4.339 2.203 1.905
C -2.663 -0.859 -1.813
N 3.967 1.030 -0.561
C 2.388 1.626 1.816
H -1.917 -2.354 -0.496
H -2.311 1.234 -1.331
H 1.832 -0.260 2.719
C 0.148 -1.175 0.526
N -0.806 -0.638 -0.265

Structure: NN[C@@H]1C[C@H]([N+](=O)[O-])[C@@H](C(=O)NC2CCCNCCC2)CCN1

22
C5H13N3O
O 0.355 -0.749 -2.389
H 0.070 -1.230 -1.600
H -1.466 -2.219 1.912
N -0.582 -1.433 0.285
N -0.496 1.281 -0.344
H 1.767 0.637 -2.800
C 0.187 -0.589 1.158
C 1.148 0.331 -1.957
H -0.581 -3.269 1.031
N -1.241 -2.506 0.962
H -1.041 2.105 -0.129
H 1.080 -1.057 1.547
H 1.192 1.372 1.000
H -1.607 0.450 1.938
C -0.529 0.425 2.024
H -1.303 -0.856 -0.134
H -0.131 0.669 2.997
C 0.246 0.869 0.812
C 0.347 1.544 -1.511
H 1.064 2.356 -1.319
H 1.826 0.019 -1.155
H -0.305 1.852 -2.328

Structure: NN[C@@H]1C[C@@H]1NCCO

22
C5H13N3O
H 1.213 -0.259 1.335
H 0.468 -1.795 -2.580
H 1.481 2.656 0.334
H -1.357 -0.971 0.699
H -0.323 1.349 -0.795
H -1.075 -2.924 -1.289
H -0.299 2.223 1.738
C 0.769 0.672 1.009
H -2.058 0.934 1.390
H 1.544 0.114 -2.089
C -0.014 -1.161 -1.833
C -0.640 -2.062 -0.781
N -1.361 0.517 1.997
N -0.132 1.250 1.962
H 0.141 -2.428 -0.108
H 2.659 1.292 0.042
H -0.828 -0.616 -2.329
O -1.697 -1.454 -0.068
H -1.712 0.544 2.944
N 1.022 -0.272 -1.314
C 1.637 1.593 0.215
C 0.564 0.799 -0.480

Structure: NN[C@@H]1C[C@H]1NCCO

26
C7H11N5O2S
H 3.499 1.547 2.816
C 1.769 -0.019 0.406
C -1.865 0.375 -0.636
N -3.357 -1.295 0.098
S 1.751 -0.352 -1.353
H 1.620 0.466 4.077
N 0.207 -0.507 -1.791
H -3.619 -1.030 1.041
H -2.160 1.190 0.019
H -3.442 -2.300 0.030
C -2.075 0.543 -2.117
H -1.407 -1.084 0.668
C 1.712 0.356 3.006
C 2.757 0.955 2.302
N 0.796 -0.565 1.116
C 2.788 0.771 0.940
O 2.274 0.838 -1.941
H -0.185 1.552 -1.538
N -1.989 -0.966 -0.154
C -0.692 0.599 -1.552
O 2.373 -1.617 -1.546
H -2.506 1.462 -2.482
H -0.186 -1.395 -1.493
H -2.357 -0.356 -2.645
N 0.757 -0.373 2.437
H 3.537 1.206 0.296

Structure: NN[C@@H]1C[C@@H]1NS(=O)(=O)c1cccnn1